Bond dissociation enthalpy by substituent, calculated (gas phase, 298.15 K, from a machine-learned potential, ±0.02 eV)

{"substituent": "formyl", "molecule": "O=CCCCCC(=O)OO", "product": "[CH2]CCC=O + [CH2]C(=O)OO", "bond_dissociation_enthalpy_ev": 3.740}
{"substituent": "carboxy", "molecule": "O=C(O)CCCCC(=O)OO", "product": "[CH2]CCC(=O)O + [CH2]C(=O)OO", "bond_dissociation_enthalpy_ev": 3.744}
{"substituent": "methylthio", "molecule": "CSCCCCC(=O)OO", "product": "[CH2]CCSC + [CH2]C(=O)OO", "bond_dissociation_enthalpy_ev": 3.749}
{"substituent": "H", "molecule": "CCCCC(=O)OO", "product": "[CH2]CC + [CH2]C(=O)OO", "bond_dissociation_enthalpy_ev": 3.754}
{"substituent": "vinyl", "molecule": "C=CCCCCC(=O)OO", "product": "[CH2]CCC=C + [CH2]C(=O)OO", "bond_dissociation_enthalpy_ev": 3.757}
{"substituent": "chloro", "molecule": "O=C(CCCCCl)OO", "product": "[CH2]C(=O)OO + [CH2]CCCl", "bond_dissociation_enthalpy_ev": 3.759}
{"substituent": "tert-butyl", "molecule": "CC(C)(C)CCCCC(=O)OO", "product": "[CH2]CCC(C)(C)C + [CH2]C(=O)OO", "bond_dissociation_enthalpy_ev": 3.764}
{"substituent": "methylsulfonyl", "molecule": "CS(=O)(=O)CCCCC(=O)OO", "product": "[CH2]CCS(C)(=O)=O + [CH2]C(=O)OO", "bond_dissociation_enthalpy_ev": 3.780}

{"substituent": "cyclopropyl", "molecule": "O=C(CC1CC1)OP(=O)(O)O", "product": "O=C(CC1CC1)O[P](=O)O + [OH]", "bond_dissociation_enthalpy_ev": 5.351}
{"substituent": "methyl", "molecule": "CCC(=O)OP(=O)(O)O", "product": "CCC(=O)O[P](=O)O + [OH]", "bond_dissociation_enthalpy_ev": 5.353}
{"substituent": "cyclobutyl", "molecule": "O=C(CC1CCC1)OP(=O)(O)O", "product": "O=C(CC1CCC1)O[P](=O)O + [OH]", "bond_dissociation_enthalpy_ev": 5.353}
{"substituent": "4-(trifluoromethyl)phenyl", "molecule": "O=C(Cc1ccc(C(F)(F)F)cc1)OP(=O)(O)O", "product": "O=C(Cc1ccc(C(F)(F)F)cc1)O[P](=O)O + [OH]", "bond_dissociation_enthalpy_ev": 5.355}
{"substituent": "isopropenyl", "molecule": "C=C(C)CC(=O)OP(=O)(O)O", "product": "C=C(C)CC(=O)O[P](=O)O + [OH]", "bond_dissociation_enthalpy_ev": 5.357}
{"substituent": "amino", "molecule": "NCC(=O)OP(=O)(O)O", "product": "NCC(=O)O[P](=O)O + [OH]", "bond_dissociation_enthalpy_ev": 5.359}
{"substituent": "dihydroxyboryl", "molecule": "O=C(CB(O)O)OP(=O)(O)O", "product": "O=C(CB(O)O)O[P](=O)O + [OH]", "bond_dissociation_enthalpy_ev": 5.361}
{"substituent": "phenyl", "molecule": "O=C(Cc1ccccc1)OP(=O)(O)O", "product": "O=C(Cc1ccccc1)O[P](=O)O + [OH]", "bond_dissociation_enthalpy_ev": 5.361}
{"substituent": "4-cyanophenyl", "molecule": "N#Cc1ccc(CC(=O)OP(=O)(O)O)cc1", "product": "N#Cc1ccc(CC(=O)O[P](=O)O)cc1 + [OH]", "bond_dissociation_enthalpy_ev": 5.365}
{"substituent": "4-pyridyl", "molecule": "O=C(Cc1ccncc1)OP(=O)(O)O", "product": "O=C(Cc1ccncc1)O[P](=O)O + [OH]", "bond_dissociation_enthalpy_ev": 5.366}
{"substituent": "fluoromethyl", "molecule": "O=C(CCF)OP(=O)(O)O", "product": "O=C(CCF)O[P](=O)O + [OH]", "bond_dissociation_enthalpy_ev": 5.367}
{"substituent": "methylthio", "molecule": "CSCC(=O)OP(=O)(O)O", "product": "CSCC(=O)O[P](=O)O + [OH]", "bond_dissociation_enthalpy_ev": 5.368}
{"substituent": "difluoromethyl", "molecule": "O=C(CC(F)F)OP(=O)(O)O", "product": "O=C(CC(F)F)O[P](=O)O + [OH]", "bond_dissociation_enthalpy_ev": 5.376}
{"substituent": "acetyl", "molecule": "CC(=O)CC(=O)OP(=O)(O)O", "product": "CC(=O)CC(=O)O[P](=O)O + [OH]", "bond_dissociation_enthalpy_ev": 5.377}
{"substituent": "cyanomethyl", "molecule": "N#CCCC(=O)OP(=O)(O)O", "product": "N#CCCC(=O)O[P](=O)O + [OH]", "bond_dissociation_enthalpy_ev": 5.386}
{"substituent": "trifluoromethyl", "molecule": "O=C(CC(F)(F)F)OP(=O)(O)O", "product": "O=C(CC(F)(F)F)O[P](=O)O + [OH]", "bond_dissociation_enthalpy_ev": 5.399}
{"substituent": "acetoxy", "molecule": "CC(=O)OCC(=O)OP(=O)(O)O", "product": "CC(=O)OCC(=O)O[P](=O)O + [OH]", "bond_dissociation_enthalpy_ev": 5.420}
{"substituent": "benzyl", "molecule": "O=C(CCc1ccccc1)OP(=O)(O)O", "product": "O=C(CCc1ccccc1)O[P](=O)O + [OH]", "bond_dissociation_enthalpy_ev": 5.421}
{"substituent": "carboxy", "molecule": "O=C(O)CC(=O)OP(=O)(O)O", "product": "O=C(O)CC(=O)O[P](=O)O + [OH]", "bond_dissociation_enthalpy_ev": 5.425}
{"substituent": "acetamido", "molecule": "CC(=O)NCC(=O)OP(=O)(O)O", "product": "CC(=O)NCC(=O)O[P](=O)O + [OH]", "bond_dissociation_enthalpy_ev": 5.427}

{"substituent": "tert-butyl", "molecule": "CSc1ccccc1C(C)(C)C", "product": "CSc1[c]cccc1C(C)(C)C + [H]", "bond_dissociation_enthalpy_ev": 4.775}
{"substituent": "acetyl", "molecule": "CSc1ccccc1C(C)=O", "product": "CSc1[c]cccc1C(C)=O + [H]", "bond_dissociation_enthalpy_ev": 4.801}
{"substituent": "methoxycarbonyl", "molecule": "COC(=O)c1ccccc1SC", "product": "COC(=O)c1ccc[c]c1SC + [H]", "bond_dissociation_enthalpy_ev": 4.810}
{"substituent": "dimethylamino", "molecule": "CSc1ccccc1N(C)C", "product": "CSc1[c]cccc1N(C)C + [H]", "bond_dissociation_enthalpy_ev": 4.835}
{"substituent": "vinyl", "molecule": "C=Cc1ccccc1SC", "product": "C=Cc1ccc[c]c1SC + [H]", "bond_dissociation_enthalpy_ev": 4.838}
{"substituent": "methylsulfonyl", "molecule": "CSc1ccccc1S(C)(=O)=O", "product": "CSc1[c]cccc1S(C)(=O)=O + [H]", "bond_dissociation_enthalpy_ev": 4.843}
{"substituent": "hydroxymethyl", "molecule": "CSc1ccccc1CO", "product": "CSc1[c]cccc1CO + [H]", "bond_dissociation_enthalpy_ev": 4.848}
{"substituent": "ethyl", "molecule": "CCc1ccccc1SC", "product": "CCc1ccc[c]c1SC + [H]", "bond_dissociation_enthalpy_ev": 4.898}
{"substituent": "cyclopropyl", "molecule": "CSc1ccccc1C1CC1", "product": "CSc1[c]cccc1C1CC1 + [H]", "bond_dissociation_enthalpy_ev": 4.898}
{"substituent": "aminomethyl", "molecule": "CSc1ccccc1CN", "product": "CSc1[c]cccc1CN + [H]", "bond_dissociation_enthalpy_ev": 4.900}
{"substituent": "methyl", "molecule": "CSc1ccccc1C", "product": "CSc1[c]cccc1C + [H]", "bond_dissociation_enthalpy_ev": 4.901}
{"substituent": "amino", "molecule": "CSc1ccccc1N", "product": "CSc1[c]cccc1N + [H]", "bond_dissociation_enthalpy_ev": 4.901}
{"substituent": "bromo", "molecule": "CSc1ccccc1Br", "product": "CSc1[c]cccc1Br + [H]", "bond_dissociation_enthalpy_ev": 4.902}
{"substituent": "methoxy", "molecule": "COc1ccccc1SC", "product": "COc1ccc[c]c1SC + [H]", "bond_dissociation_enthalpy_ev": 4.908}
{"substituent": "chloro", "molecule": "CSc1ccccc1Cl", "product": "CSc1[c]cccc1Cl + [H]", "bond_dissociation_enthalpy_ev": 4.909}
{"substituent": "carboxy", "molecule": "CSc1ccccc1C(=O)O", "product": "CSc1[c]cccc1C(=O)O + [H]", "bond_dissociation_enthalpy_ev": 4.917}
{"substituent": "trifluoromethyl", "molecule": "CSc1ccccc1C(F)(F)F", "product": "CSc1[c]cccc1C(F)(F)F + [H]", "bond_dissociation_enthalpy_ev": 4.926}
{"substituent": "fluoro", "molecule": "CSc1ccccc1F", "product": "CSc1[c]cccc1F + [H]", "bond_dissociation_enthalpy_ev": 4.927}
{"substituent": "nitro", "molecule": "CSc1ccccc1[N+](=O)[O-]", "product": "CSc1[c]cccc1[N+](=O)[O-] + [H]", "bond_dissociation_enthalpy_ev": 4.933}
{"substituent": "cyano", "molecule": "CSc1ccccc1C#N", "product": "CSc1[c]cccc1C#N + [H]", "bond_dissociation_enthalpy_ev": 4.941}